Computed enthalpies of isomers of C5H12S2 (gas phase, 298.15 K, from a machine-learned potential, ±1.4 kJ/mol)

{"isomer": "CSC[C@@H](C)SC", "relative_enthalpy_kj_per_mol": 33.1}
{"isomer": "SCCCCCS", "relative_enthalpy_kj_per_mol": 28.3}
{"isomer": "CSC(C)(C)CS", "relative_enthalpy_kj_per_mol": 15.6}
{"isomer": "CSCC(C)(C)S", "relative_enthalpy_kj_per_mol": 14.7}
{"isomer": "CSSCC(C)C", "relative_enthalpy_kj_per_mol": 0.0}